Conformers (computed, isolated molecules, atoms numbered as in the SMILES, hydrogens last, machine-learned potential, ±0.4 kJ/mol)

CN(C)[C@@H]1c2cn[nH]c2CC[C@@]2(C)CC[C@H]2[C@@H]1C(N)=O

conformer,shape,relative energy (kJ/mol)
1,C1-N2-C4-C5 -80°; C16-C17-C18-N19 -69°; C17-C18-N19-H43 -174°; hydrogen bond N19-H···N2 2.10 Å,0.00
2,C1-N2-C4-C5 180°; C16-C17-C18-N19 168°; C17-C18-N19-H43 169°; hydrogen bond N19-H···N2 2.15 Å,1.15
3,C1-N2-C4-C5 -45°; C16-C17-C18-N19 148°; C17-C18-N19-H43 175°,2.18

CN(C)[C@@H]1c2cn[nH]c2CC[C@]2(C)CC[C@@H]2[C@@H]1C(N)=O

conformer,shape,relative energy (kJ/mol)
1,C1-N2-C4-C5 -63°; C16-C17-C18-N19 165°; C17-C18-N19-H43 167°; hydrogen bond N19-H···N2 2.29 Å,0.00
2,C1-N2-C4-C5 -61°; C16-C17-C18-N19 159°; C17-C18-N19-H43 165°,4.49
3,C1-N2-C4-C5 -167°; C16-C17-C18-N19 12°; C17-C18-N19-H43 179°,12.46
4,C1-N2-C4-C5 -166°; C16-C17-C18-N19 157°; C17-C18-N19-H43 -176°,14.08

C[C@@H](CCF)OC(=O)C[C@@H]1CO1

conformer,shape,relative energy (kJ/mol)
1,C1-C2-C3-C4 -178°; C2-C3-C4-F5 63°; C1-C2-O6-C7 82°; C2-O6-C7-O8 -1°; O6-C7-C9-C10 178°,0.00
2,C1-C2-C3-C4 -174°; C2-C3-C4-F5 65°; C1-C2-O6-C7 80°; C2-O6-C7-O8 1°; O6-C7-C9-C10 -158°,1.08
3,C1-C2-C3-C4 -177°; C2-C3-C4-F5 177°; C1-C2-O6-C7 82°; C2-O6-C7-O8 2°; O6-C7-C9-C10 -178°,3.46
4,C1-C2-C3-C4 -176°; C2-C3-C4-F5 178°; C1-C2-O6-C7 142°; C2-O6-C7-O8 3°; O6-C7-C9-C10 179°,4.29
5,C1-C2-C3-C4 -62°; C2-C3-C4-F5 -59°; C1-C2-O6-C7 81°; C2-O6-C7-O8 1°; O6-C7-C9-C10 -178°,4.53

FC(F)(F)O[C@@H]1CNC[C@@]23CCC[C@@H]2CCC[C@@H]13

conformer,shape,relative energy (kJ/mol)
1,F1-C2-O5-C6 58°; C2-O5-C6-C7 -102°; O5 on C6 equatorial; C11 on C10 equatorial; C14 on C10 axial; C17 on C18 equatorial; C9 on C10 equatorial; C11 on C10 axial; C13 on C14 equatorial; C6 on C18 axial,0.00
2,F1-C2-O5-C6 -57°; C2-O5-C6-C7 -133°; O5 on C6 axial; C11 on C10 axial; C14 on C10 equatorial; C17 on C18 axial; C9 on C10 axial; C11 on C10 equatorial; C13 on C14 axial; C6 on C18 equatorial,9.98
3,F1-C2-O5-C6 59°; C2-O5-C6-C7 -105°; O5 on C6 axial; C11 on C10 axial; C14 on C10 equatorial; C17 on C18 axial; C9 on C10 axial; C11 on C10 equatorial; C13 on C14 axial; C6 on C18 equatorial,10.34
4,F1-C2-O5-C6 -179°; C2-O5-C6-C7 -125°,13.59